**Reaction thermochemistry (calculated, gas phase, 298.15 K, ±3 kJ/mol)**

reaction                                                                                                     type                                             reaction enthalpy (kJ/mol)
C=CC=C(C#CC)C=O + hydrogen, [H][H] ⇌ C=CC=C(C=O)C=CC                                                         hydrogenation of the C#C bond to C=C             -162.7
C=CC=C(C#CC)C=O + hydrogen chloride, Cl ⇌ CC#CC(C=O)=CC(C)Cl                                                 addition of hydrogen chloride to the C=C bond    -48.7
C=CC=C(C#CC)C=O + chlorine, ClCl ⇌ C=CC=C(C#CCCl)C=O + hydrogen chloride, Cl                                 chlorination of a saturated carbon               -100.1
C=CC=C(C#CC)C=O + water, O ⇌ C=CCC(O)(C#CC)C=O                                                               addition of water to the C=C bond                0.7
CC(=O)Oc1nccc(C(C)(C)C)n1 + chlorine, ClCl ⇌ CC(=O)Oc1nc(Cl)cc(C(C)(C)C)n1 + hydrogen chloride, Cl           chlorination of the aromatic ring                -127.8
CC(=O)Oc1nccc(C(C)(C)C)n1 + methane, C ⇌ ethane, CC + CC(=O)Oc1nccc(C(C)C)n1                                 exchange of groups with methane                  18.9
CC(=O)Oc1nccc(C(C)(C)C)n1 + chlorine, ClCl ⇌ CC(C)(C)c1ccnc(OC(=O)CCl)n1 + hydrogen chloride, Cl             chlorination of a saturated carbon               -95.0
CC(=O)Oc1nccc(C(C)(C)C)n1 + nitric acid, O[N+](=O)[O-] ⇌ CC(=O)Oc1nc([N+](=O)[O-])cc(C(C)(C)C)n1 + water, O  nitration of the aromatic ring with nitric acid  -110.6